Calculated electron affinities of radicals (gas phase, 298.15 K, ±0.6 kcal/mol)

radical: anion | electron affinity (kcal/mol)
CCCC(O)[CH]C(=O)O: CCCC(O)[CH-]C(=O)O | 49.5
CCCC(O)CC([O])=O: CCCC(O)CC(=O)[O-] | 89.3
CCC(=C=O)C([NH])=O: CCC(=C=O)C([NH-])=O | 68.9
[CH2]C(=O)Nc1ccc2ccc(C=O)cc2n1: [CH2-]C(=O)Nc1ccc2ccc(C=O)cc2n1 | 56.0
CC(=O)[N]c1ccc2ccc(C=O)cc2n1: CC(=O)[N-]c1ccc2ccc(C=O)cc2n1 | 77.3
CC(C)C1=N[N]C(S)=N1: CC(C)c1n[n-]c(S)n1 | 72.3
CC(C)c1n[nH]c([S])n1: CC(C)c1n[nH]c([S-])n1 | 66.7
CCOc1cccc2c1[N]CCC1(N(C)C)CSCCC21: CCOc1cccc2c1[N-]CCC1(N(C)C)CSCCC21 | 38.6
CC(C)(C)CC=N[CH]C=O: CC(C)(C)CC=N[CH-]C=O | 45.3
CP(C)[N]Nc1c([N+](=O)[O-])[nH]c(F)c1C(C)(C)Br: CP(C)[N-]Nc1c([N+](=O)[O-])[nH]c(F)c1C(C)(C)Br | 51.6
CP(C)N[N]c1c([N+](=O)[O-])[nH]c(F)c1C(C)(C)Br: CP(C)N[N-]c1c([N+](=O)[O-])[nH]c(F)c1C(C)(C)Br | 60.9
CP(C)NNC1=C([N+](=O)[O-])[N]C(F)=C1C(C)(C)Br: CP(C)NNc1c([N+](=O)[O-])[n-]c(F)c1C(C)(C)Br | 75.5